## Isomers, computed (gas phase, 298.15 K, ±1.1 kJ/mol)

### C8H9F3O2

| isomer | ΔH relative to the lowest isomer listed (kJ/mol) |
| --- | --- |
| CC(=O)CC(=O)/C=C/CC(F)(F)F | 0 |
| CC(=O)CC(=O)/C=C\CC(F)(F)F | 6 |

### C13H13F2N3O

| isomer | ΔH relative to the lowest isomer listed (kJ/mol) |
| --- | --- |
| N#Cc1cncnc1CC(=O)[C@@H]1CC[C@H](C(F)F)C1 | 4 |
| N#Cc1cncnc1CC(=O)[C@@H]1CC[C@@H](C(F)F)C1 | 0 |